Enthalpies of isomers of C12H10FNS (computed, isolated molecules, 298.15 K, machine-learned potential, ±0.03 eV)

isomer                            relative enthalpy (eV)
Fc1ccc([C@@H]2N[C@H]2c2cccs2)cc1  0.000
Fc1ccc([C@@H]2CN2c2cccs2)cc1      0.297